# Isomers, computed (gas phase, 298.15 K)

## C5H8O5 (±0.8 kJ/mol)

isomer: enthalpy above the lowest of these (kJ/mol)
- O=C[C@H](O)[C@H](O)CC(=O)O: 0.0
- O=C[C@H](O)[C@@H](O)CC(=O)O: 2.7

## C13H22O2 (±1 kJ/mol)

- COC(=O)[C@H]1CC[C@@H]2[C@H](CCC[C@H]2C)C1: 0.0
- COC(=O)[C@H]1CC[C@H]2[C@H](CCC[C@H]2C)C1: 9.2
- COC(=O)[C@H]1CC[C@H]2[C@H](CCC[C@@H]2C)C1: 12.8
- COC(=O)[C@H]1CC[C@@H]2[C@H](CCC[C@@H]2C)C1: 35.1

## C10H22NO2P (±1 kJ/mol)

- C[C@H](N)O[C@H]1[C@@H](O)CCC[C@@H]1P(C)C: 0.0
- C[C@H](N)O[C@H]1[C@@H](P(C)C)CCC[C@H]1O: 1.9
- C[C@H](N)O[C@@H]1[C@H](O)CCC[C@H]1P(C)C: 4.7
- C[C@H](N)O[C@H]1[C@@H](O)CCC[C@H]1P(C)C: 5.3

## C6H7FO4 (±2 kJ/mol)

- C=C[C@H](F)OC(=O)CC(=O)O: 0.0
- O=C(CF)CCC(=O)C(=O)O: 8.9
- COC(=O)[C@H]1C[C@H](F)C(=O)O1: 10.3

## C12H21F3N2 (±1.1 kJ/mol)

- FC(F)(F)[C@]12CCCCCN[C@H]1CCCNC2: 0.0
- FC(F)(F)[C@]12CCCCCN[C@@H]1CCCNC2: 1.7

## C6H5Cl (±1.4 kJ/mol)

- C#CC(=C)/C=C/Cl: 0.0
- C#C[C@H]1C=C(Cl)C1: 46.3
- CC#CC1=C[C@H]1Cl: 107.3
- CC#C[C@H]1C=C1Cl: 144.7